**Electron affinities of radicals, calculated (gas phase, 298.15 K, from a machine-learned potential, ±0.019 eV)**

| radical | anion | electron affinity (eV) |
| --- | --- | --- |
| [O]Cc1cnco1 | [O-]Cc1cnco1 | 2.378 |